Molecules relaxed and distorted: calculated positions (Å); atoms in the order of the SMILES, hydrogens last

# C[S@@](=O)/C(CCl)=N/O

0.439 eV higher:
atom x y z
C1 0.400 -1.840 -0.867
S2 -1.160 -1.025 -0.584
O3 -1.630 -1.663 0.669
C4 -0.469 0.540 -0.042
C5 0.071 0.688 1.274
Cl6 1.852 0.511 1.382
N7 -0.473 1.416 -0.971
O8 0.052 2.707 -0.509
H9 0.948 -1.326 -1.722
H10 0.108 -2.878 -1.145
H11 0.954 -1.924 0.107
H12 -0.152 1.672 1.665
H13 -0.354 -0.105 1.982
H14 -0.095 3.182 -1.270

Relaxed:
atom x y z
C1 0.410 -1.873 -0.858
S2 -1.157 -1.042 -0.554
O3 -1.706 -1.625 0.691
C4 -0.442 0.539 -0.067
C5 0.060 0.698 1.327
Cl6 1.842 0.541 1.370
N7 -0.503 1.434 -0.973
O8 0.046 2.636 -0.545
H9 0.938 -1.351 -1.654
H10 0.159 -2.886 -1.164
H11 0.993 -1.884 0.060
H12 -0.185 1.683 1.708
H13 -0.360 -0.081 1.956
H14 -0.098 3.213 -1.300

# O=[N+]([O-])N1CCO[C@@H](C2CC2)C1

Relaxed:
atom x y z
O1 0.088 0.682 -4.030
N2 -0.182 1.122 -2.925
O3 -0.539 2.260 -2.674
N4 -0.133 0.227 -1.859
C5 0.731 -0.926 -2.091
C6 0.537 -1.884 -0.933
O7 0.804 -1.263 0.307
C8 -0.096 -0.189 0.531
C9 0.190 0.395 1.876
C10 -0.417 -0.247 3.087
C11 -0.928 1.083 2.609
C12 0.046 0.864 -0.558
H13 1.778 -0.613 -2.152
H14 0.448 -1.398 -3.025
H15 -0.488 -2.269 -0.945
H16 1.229 -2.717 -1.026
H17 -1.124 -0.577 0.512
H18 1.183 0.809 1.985
H19 0.170 -0.272 3.991
H20 -1.040 -1.112 2.923
H21 -1.897 1.104 2.132
H22 -0.687 1.962 3.186
H23 -0.711 1.630 -0.433
H24 1.037 1.328 -0.492

6.437 eV higher:
atom x y z
O1 0.212 0.656 -3.977
N2 -0.190 1.121 -2.943
O3 -0.543 2.307 -2.602
N4 -0.179 0.281 -1.874
C5 0.628 -0.926 -2.109
C6 0.579 -2.060 -1.074
O7 0.791 -1.041 0.375
C8 -0.143 -0.113 0.455
C9 0.309 0.497 1.847
C10 -0.498 -0.115 3.068
C11 -0.950 0.985 2.553
C12 0.113 0.830 -0.490
H13 1.728 -0.703 -2.199
H14 0.434 -1.303 -3.065
H15 -0.566 -2.174 -0.847
H16 1.292 -2.707 -0.987
H17 -1.172 -0.695 0.405
H18 1.187 0.956 1.919
H19 0.114 -0.231 3.936
H20 -1.055 -1.187 2.969
H21 -1.783 1.073 2.153
H22 -0.585 1.959 3.084
H23 -0.798 1.538 -0.446
H24 1.131 1.390 -0.387

# C=COC(=O)Cc1ccc(Cl)cc1

11.180 eV higher:
atom x y z
C1 -3.897 -0.499 -0.792
C2 -3.054 0.272 -0.871
O3 -1.721 -0.017 -1.076
C4 -0.650 0.854 -1.337
O5 -0.989 1.852 -1.641
C6 0.472 0.068 -1.328
C7 1.352 -0.080 -0.398
C8 1.223 -1.327 0.396
C9 1.732 -1.237 1.779
C10 2.343 -0.156 2.328
Cl11 2.936 -0.113 3.876
C12 2.257 1.114 1.542
C13 1.666 1.162 0.433
H14 -3.649 -1.775 -0.516
H15 -4.845 0.070 -0.497
H16 -3.250 1.577 -1.168
H17 1.169 0.644 -2.140
H18 0.474 -1.058 -2.267
H19 0.619 -1.982 0.120
H20 1.573 -2.114 2.355
H21 2.814 1.801 1.979
H22 1.814 2.179 -0.406

Relaxed:
atom x y z
C1 -3.962 -0.520 -0.623
C2 -3.003 0.309 -1.008
O3 -1.722 -0.175 -1.199
C4 -0.769 0.722 -1.561
O5 -0.977 1.889 -1.753
C6 0.577 0.050 -1.638
C7 1.177 -0.053 -0.256
C8 1.127 -1.248 0.457
C9 1.662 -1.338 1.736
C10 2.246 -0.215 2.304
Cl11 2.923 -0.317 3.894
C12 2.298 0.991 1.616
C13 1.761 1.065 0.338
H14 -3.766 -1.567 -0.452
H15 -4.960 -0.141 -0.477
H16 -3.122 1.364 -1.196
H17 1.207 0.655 -2.286
H18 0.458 -0.942 -2.069
H19 0.666 -2.118 0.009
H20 1.627 -2.266 2.288
H21 2.756 1.853 2.078
H22 1.795 2.002 -0.201